**Computed conformers (isolated molecules, atoms numbered as in the SMILES, hydrogens last, ±0.4 kJ/mol)**

O=C(N[C@@]12CCCCC[C@H]1SCNC2)c1ccccc1CCO

conformer	shape	energy above the lowest (kJ/mol)
1	O1-C2-N3-C4 0°; C2-N3-C4-C5 56°; O1-C2-C15-C16 46°; C19-C20-C21-C22 74°; C20-C21-C22-O23 62°; N3 on C4 axial; C5 on C4 equatorial; C9 on C10 equatorial; hydrogen bond N3-H···O23 1.96 Å	0.00
2	O1-C2-N3-C4 -3°; C2-N3-C4-C5 58°; O1-C2-C15-C16 -54°; C19-C20-C21-C22 96°; C20-C21-C22-O23 73°; N3 on C4 axial; C5 on C4 equatorial; C9 on C10 equatorial; hydrogen bond N13-H···O23 2.10 Å	1.47
3	O1-C2-N3-C4 -13°; C2-N3-C4-C5 58°; O1-C2-C15-C16 -136°; C19-C20-C21-C22 -119°; C20-C21-C22-O23 47°; N3 on C4 axial; C5 on C4 equatorial; C9 on C10 equatorial	3.91
4	O1-C2-N3-C4 -8°; C2-N3-C4-C5 56°; O1-C2-C15-C16 -137°; C19-C20-C21-C22 81°; C20-C21-C22-O23 56°; N3 on C4 axial; C5 on C4 equatorial; C9 on C10 equatorial; hydrogen bond O23-H···O1 1.83 Å	10.81
5	O1-C2-N3-C4 -17°; C2-N3-C4-C5 60°; O1-C2-C15-C16 126°; C19-C20-C21-C22 82°; C20-C21-C22-O23 61°; N3 on C4 axial; C5 on C4 equatorial; C9 on C10 equatorial	15.73

O=C(N[C@@]12CCCCCC[C@H]1OCC2)c1ccccc1S

conformer	shape	energy above the lowest (kJ/mol)
1	O1-C2-N3-C4 -4°; C2-N3-C4-C5 58°; O1-C2-C15-C16 -137°; C19-C20-S21-H44 160°	0.00
2	O1-C2-N3-C4 -6°; C2-N3-C4-C5 60°; O1-C2-C15-C16 -139°; C19-C20-S21-H44 161°	0.44
3	O1-C2-N3-C4 -7°; C2-N3-C4-C5 61°; O1-C2-C15-C16 137°; C19-C20-S21-H44 -161°	1.40
4	O1-C2-N3-C4 -1°; C2-N3-C4-C5 60°; O1-C2-C15-C16 136°; C19-C20-S21-H44 -161°	4.66
5	O1-C2-N3-C4 -6°; C2-N3-C4-C5 61°; O1-C2-C15-C16 38°; C19-C20-S21-H44 -160°	8.50

O=C(N[C@@]12CCCCO[C@@H]1CC2)C1CCCC1

conformer	shape	energy above the lowest (kJ/mol)
1	O1-C2-N3-C4 -5°; C2-N3-C4-C5 -67°; O1-C2-C13-C14 84°	0.00
2	O1-C2-N3-C4 5°; C2-N3-C4-C5 69°; O1-C2-C13-C14 -82°	1.44
3	O1-C2-N3-C4 7°; C2-N3-C4-C5 67°; O1-C2-C13-C14 26°	1.96
4	O1-C2-N3-C4 -4°; C2-N3-C4-C5 75°; O1-C2-C13-C14 88°	2.43
5	O1-C2-N3-C4 -4°; C2-N3-C4-C5 -180°; O1-C2-C13-C14 86°	4.69